## Conformers, calculated (gas phase, atoms numbered as in the SMILES, hydrogens last, from a machine-learned potential, ±0.1 kcal/mol)

### CC(=O)O/N=C\C=C\N1CCCC1

conformer	shape	ΔE (kcal/mol)
1	C1-C2-O4-N5 0°; C2-O4-N5-C6 -179°; N5-C6-C7-C8 180°; C7-C8-N9-C10 2°	0.00
2	C1-C2-O4-N5 -179°; C2-O4-N5-C6 -180°; N5-C6-C7-C8 180°; C7-C8-N9-C10 179°	1.54
3	C1-C2-O4-N5 177°; C2-O4-N5-C6 178°; N5-C6-C7-C8 180°; C7-C8-N9-C10 177°	1.56
4	C1-C2-O4-N5 169°; C2-O4-N5-C6 97°; N5-C6-C7-C8 -178°; C7-C8-N9-C10 -1°	2.77

### NC(=O)CC(=O)/C=C/O

conformer	shape	ΔE (kcal/mol)
1	H10-N1-C2-O3 8°; N1-C2-C4-C5 67°; C2-C4-C5-O6 -93°; C4-C5-C7-C8 -8°; C7-C8-O9-H16 0°	0.00
2	H10-N1-C2-O3 -9°; N1-C2-C4-C5 -36°; C2-C4-C5-O6 32°; C4-C5-C7-C8 -179°; C7-C8-O9-H16 0°; hydrogen bond N1-H···O6 1.96 Å	0.23
3	H10-N1-C2-O3 168°; N1-C2-C4-C5 69°; C2-C4-C5-O6 -96°; C4-C5-C7-C8 -8°; C7-C8-O9-H16 178°	0.47
4	H10-N1-C2-O3 166°; N1-C2-C4-C5 33°; C2-C4-C5-O6 -27°; C4-C5-C7-C8 179°; C7-C8-O9-H16 -179°; hydrogen bond N1-H···O6 1.95 Å	0.86

### NC(=O)CC(=O)/C=C\O

conformer	shape	ΔE (kcal/mol)
1	H10-N1-C2-O3 9°; N1-C2-C4-C5 49°; C2-C4-C5-O6 -55°; C4-C5-C7-C8 179°; C7-C8-O9-H16 0°; hydrogen bond N1-H···O6 2.06 Å; hydrogen bond O9-H···O6 1.68 Å	0.00
2	H10-N1-C2-O3 167°; N1-C2-C4-C5 87°; C2-C4-C5-O6 -92°; C4-C5-C7-C8 -14°; C7-C8-O9-H16 -21°; hydrogen bond O9-H···O3 1.67 Å	3.64

### O=C(O)c1csc(NCC2CCCC2)c1

conformer	shape	ΔE (kcal/mol)
1	O1-C2-O3-H16 0°; O1-C2-C4-C5 180°; S6-C7-N8-C9 172°; C7-N8-C9-C10 -179°; N8-C9-C10-C11 63°	0.00
2	O1-C2-O3-H16 0°; O1-C2-C4-C5 -180°; S6-C7-N8-C9 -44°; C7-N8-C9-C10 -63°; N8-C9-C10-C11 -62°	0.36
3	O1-C2-O3-H16 0°; O1-C2-C4-C5 0°; S6-C7-N8-C9 173°; C7-N8-C9-C10 -179°; N8-C9-C10-C11 65°	0.37
4	O1-C2-O3-H16 0°; O1-C2-C4-C5 180°; S6-C7-N8-C9 -174°; C7-N8-C9-C10 180°; N8-C9-C10-C11 66°	0.46
5	O1-C2-O3-H16 0°; O1-C2-C4-C5 -1°; S6-C7-N8-C9 -162°; C7-N8-C9-C10 67°; N8-C9-C10-C11 63°	0.68

### N#C[C@H]1C[C@@H](Cl)CC[C@H]1S

conformer	shape	ΔE (kcal/mol)
1	C8-C9-S10-H20 -174°; C2 on C3 equatorial; Cl6 on C5 equatorial; S10 on C9 axial	0.00
2	C8-C9-S10-H20 63°; C2 on C3 axial; Cl6 on C5 axial; S10 on C9 equatorial	1.23
3	C8-C9-S10-H20 55°; C2 on C3 equatorial; Cl6 on C5 equatorial; S10 on C9 axial	1.58
4	C8-C9-S10-H20 -69°; C2 on C3 equatorial; Cl6 on C5 equatorial; S10 on C9 axial	2.09
5	C8-C9-S10-H20 -174°; C2 on C3 axial; Cl6 on C5 axial; S10 on C9 equatorial	3.34

### N#C[C@H]1C[C@@H](Cl)CC[C@@H]1S

conformer	shape	ΔE (kcal/mol)
1	C8-C9-S10-H20 177°; C2 on C3 equatorial; Cl6 on C5 equatorial; S10 on C9 equatorial	0.00
2	C8-C9-S10-H20 -55°; C2 on C3 equatorial; Cl6 on C5 equatorial; S10 on C9 equatorial	1.38
3	C8-C9-S10-H20 53°; C2 on C3 equatorial; Cl6 on C5 equatorial; S10 on C9 equatorial	1.99
4	C8-C9-S10-H20 167°; C2 on C3 axial; Cl6 on C5 axial; S10 on C9 axial	2.98
5	C8-C9-S10-H20 -59°; C2 on C3 axial; Cl6 on C5 axial; S10 on C9 axial	3.64